# Conformers (computed, isolated molecules, atoms numbered as in the SMILES, hydrogens last, machine-learned potential, ±0.004 eV)

## CC(=O)N/C=C/Cc1ccc([N+](=O)[O-])cc1

conformer  shape                                                                                           ΔE (eV)
1          C1-C2-N4-C5 178°; C2-N4-C5-C6 179°; C5-C6-C7-C8 117°; C6-C7-C8-C9 122°; C10-C11-N12-O13 180°    0.000
2          C1-C2-N4-C5 177°; C2-N4-C5-C6 180°; C5-C6-C7-C8 118°; C6-C7-C8-C9 -57°; C10-C11-N12-O13 -179°   0.000
3          C1-C2-N4-C5 -179°; C2-N4-C5-C6 -179°; C5-C6-C7-C8 -118°; C6-C7-C8-C9 68°; C10-C11-N12-O13 179°  0.006
4          C1-C2-N4-C5 179°; C2-N4-C5-C6 -180°; C5-C6-C7-C8 -119°; C6-C7-C8-C9 80°; C10-C11-N12-O13 -179°  0.008
5          C1-C2-N4-C5 178°; C2-N4-C5-C6 -179°; C5-C6-C7-C8 1°; C6-C7-C8-C9 -89°; C10-C11-N12-O13 0°       0.024

## CC(=O)N/C=C\Cc1ccc([N+](=O)[O-])cc1

conformer  shape                                                                                          ΔE (eV)
1          C1-C2-N4-C5 179°; C2-N4-C5-C6 -178°; C5-C6-C7-C8 49°; C6-C7-C8-C9 -133°; C10-C11-N12-O13 2°    0.000
2          C1-C2-N4-C5 179°; C2-N4-C5-C6 -180°; C5-C6-C7-C8 46°; C6-C7-C8-C9 -128°; C10-C11-N12-O13 1°    0.002
3          C1-C2-N4-C5 176°; C2-N4-C5-C6 179°; C5-C6-C7-C8 64°; C6-C7-C8-C9 21°; C10-C11-N12-O13 0°       0.010
4          C1-C2-N4-C5 177°; C2-N4-C5-C6 179°; C5-C6-C7-C8 -122°; C6-C7-C8-C9 -134°; C10-C11-N12-O13 -1°  0.030

## CP(C)[C@@H]1N[C@H]1c1ccc(N)cc1

conformer  shape                                                     ΔE (eV)
1          C1-P2-C4-N5 -95°; N5-C6-C7-C8 -167°; C9-C10-N11-H25 28°   0.000
2          C1-P2-C4-N5 -96°; N5-C6-C7-C8 -167°; C9-C10-N11-H25 -27°  0.003
3          C1-P2-C4-N5 41°; N5-C6-C7-C8 -166°; C9-C10-N11-H25 27°    0.078
4          C1-P2-C4-N5 175°; N5-C6-C7-C8 124°; C9-C10-N11-H25 157°   0.120
5          C1-P2-C4-N5 150°; N5-C6-C7-C8 -63°; C9-C10-N11-H25 -27°   0.150

## Oc1cocc1-c1ccccc1

conformer  shape                                ΔE (eV)
1          H13-O1-C2-C3 169°; C5-C6-C7-C8 137°  0.000
2          H13-O1-C2-C3 -4°; C5-C6-C7-C8 -149°  0.033

## N[C@@H]1CCC[C@@](C(=O)C[C@H](O)C2CCCC2)(C(F)F)CC1

conformer  shape                                                                                                                               ΔE (eV)
1          H22-N1-C2-C3 -180°; C5-C6-C7-O8 -22°; C6-C7-C9-C10 147°; C7-C9-C10-O11 64°; C9-C10-O11-H34 -54°; hydrogen bond O11-H···O8 2.00 Å    0.000
2          H22-N1-C2-C3 -55°; C5-C6-C7-O8 -19°; C6-C7-C9-C10 133°; C7-C9-C10-O11 -69°; C9-C10-O11-H34 170°                                     0.022
3          H22-N1-C2-C3 -180°; C5-C6-C7-O8 -117°; C6-C7-C9-C10 -159°; C7-C9-C10-O11 -66°; C9-C10-O11-H34 59°; hydrogen bond O11-H···O8 2.05 Å  0.025
4          H22-N1-C2-C3 -179°; C5-C6-C7-O8 57°; C6-C7-C9-C10 174°; C7-C9-C10-O11 -60°; C9-C10-O11-H34 68°; hydrogen bond O11-H···O8 2.16 Å     0.067
5          H22-N1-C2-C3 -55°; C5-C6-C7-O8 175°; C6-C7-C9-C10 180°; C7-C9-C10-O11 -163°; C9-C10-O11-H34 174°                                    0.129

## N[C@@H]1CCC[C@](C(=O)C[C@@H](O)C2CCCC2)(C(F)F)CC1

conformer  shape                                                                                                                             ΔE (eV)
1          H22-N1-C2-C3 -59°; C5-C6-C7-O8 30°; C6-C7-C9-C10 -174°; C7-C9-C10-O11 61°; C9-C10-O11-H34 -68°; hydrogen bond O11-H···O8 2.12 Å   0.000
2          H22-N1-C2-C3 -55°; C5-C6-C7-O8 -83°; C6-C7-C9-C10 -172°; C7-C9-C10-O11 60°; C9-C10-O11-H34 -68°; hydrogen bond O11-H···O8 2.14 Å  0.127
3          H22-N1-C2-C3 60°; C5-C6-C7-O8 30°; C6-C7-C9-C10 -172°; C7-C9-C10-O11 60°; C9-C10-O11-H34 -67°; hydrogen bond O11-H···O8 2.13 Å    0.164
4          H22-N1-C2-C3 60°; C5-C6-C7-O8 20°; C6-C7-C9-C10 -158°; C7-C9-C10-O11 -64°; C9-C10-O11-H34 58°; hydrogen bond O11-H···O8 2.05 Å    0.189
5          H22-N1-C2-C3 65°; C5-C6-C7-O8 24°; C6-C7-C9-C10 -174°; C7-C9-C10-O11 61°; C9-C10-O11-H34 -67°; hydrogen bond O11-H···O8 2.13 Å    0.213